Reaction enthalpies from bond strengths (computed, isolated molecules, 298.15 K, bond dissociation enthalpies in kJ/mol, machine-learned potential, ±3 kJ/mol)

O=C(Cc1ccccc1)CP(=O)(O)O + C → Cc1ccccc1 + CC(=O)CP(=O)(O)O; broken C-C in O=C(Cc1ccccc1)CP(=O)(O)O 406.9, C-H in C 438.0; formed C-C in Cc1ccccc1 431.1, C-H in CC(=O)CP(=O)(O)O 403.5; ΔH 844.9 - 834.6 = 10.3 kJ/mol